Conformers of NCCC=C=COC(F)(F)F, computed (isolated molecules, atoms numbered as in the SMILES, hydrogens last, ±0.1 kcal/mol)

conformer	shape	ΔE (kcal/mol)
1	H12-N1-C2-C3 -74°; N1-C2-C3-C4 -64°; C2-C3-C4-C5 -125°; C5-C6-O7-C8 -4°; C6-O7-C8-F9 -178°	0.00
2	H12-N1-C2-C3 -170°; N1-C2-C3-C4 62°; C2-C3-C4-C5 124°; C5-C6-O7-C8 -155°; C6-O7-C8-F9 -62°	0.27
3	H12-N1-C2-C3 180°; N1-C2-C3-C4 66°; C2-C3-C4-C5 -120°; C5-C6-O7-C8 -173°; C6-O7-C8-F9 180°	0.37
4	H12-N1-C2-C3 -59°; N1-C2-C3-C4 177°; C2-C3-C4-C5 116°; C5-C6-O7-C8 -2°; C6-O7-C8-F9 -60°	0.63
5	H12-N1-C2-C3 -67°; N1-C2-C3-C4 -176°; C2-C3-C4-C5 -116°; C5-C6-O7-C8 -1°; C6-O7-C8-F9 -61°	0.69

19
NCCC=C=COC(F)(F)F conformer 1, 0.00 kcal/mol
N -1.233 -2.494 -1.079
C 0.073 -1.840 -1.111
C 0.497 -1.451 0.302
C -0.441 -0.439 0.895
C -0.055 0.717 1.368
C 0.359 1.861 1.837
O 0.520 3.046 1.109
C 0.312 3.010 -0.221
F 0.555 4.222 -0.690
F 1.121 2.152 -0.845
F -0.938 2.682 -0.540
H -1.147 -3.430 -0.704
H -1.608 -2.588 -2.012
H 0.860 -2.457 -1.557
H -0.016 -0.938 -1.717
H 1.511 -1.055 0.293
H 0.499 -2.349 0.926
H -1.496 -0.687 0.881
H 0.627 2.037 2.865

19
NCCC=C=COC(F)(F)F conformer 2, 0.27 kcal/mol
N -3.048 -1.549 -0.956
C -1.739 -2.068 -0.568
C -0.641 -1.111 -1.020
C -0.768 0.235 -0.366
C 0.183 0.801 0.330
C 1.104 1.359 1.064
O 2.014 2.256 0.488
C 3.186 2.359 1.136
F 3.039 2.812 2.386
F 3.825 1.191 1.225
F 3.947 3.207 0.472
H -3.787 -2.087 -0.525
H -3.175 -1.632 -1.956
H -1.717 -2.148 0.519
H -1.526 -3.063 -0.972
H -0.714 -0.985 -2.105
H 0.338 -1.537 -0.807
H -1.721 0.741 -0.475
H 1.198 1.218 2.130

19
NCCC=C=COC(F)(F)F conformer 3, 0.37 kcal/mol
N 1.840 -1.692 -1.548
C 0.742 -2.579 -1.179
C -0.075 -1.957 -0.055
C -0.775 -0.707 -0.513
C -0.587 0.479 0.004
C -0.363 1.654 0.524
O -1.130 2.096 1.606
C -0.914 3.372 1.971
F -1.704 3.644 2.989
F -1.175 4.234 0.985
F 0.351 3.587 2.343
H 2.391 -2.098 -2.292
H 1.478 -0.813 -1.895
H 1.169 -3.517 -0.826
H 0.071 -2.821 -2.013
H -0.827 -2.676 0.276
H 0.576 -1.727 0.786
H -1.473 -0.809 -1.340
H 0.404 2.330 0.177

19
NCCC=C=COC(F)(F)F conformer 4, 0.63 kcal/mol
N 2.258 -2.312 -1.747
C 1.095 -1.436 -1.772
C 0.990 -0.459 -0.598
C -0.197 0.449 -0.737
C -1.218 0.462 0.080
C -2.235 0.449 0.897
O -2.387 1.224 2.049
C -1.383 2.053 2.399
F -0.240 1.407 2.624
F -1.744 2.659 3.516
F -1.141 2.983 1.478
H 3.111 -1.768 -1.743
H 2.264 -2.867 -0.902
H 1.113 -0.876 -2.708
H 0.200 -2.059 -1.799
H 0.925 -1.010 0.340
H 1.898 0.148 -0.562
H -0.207 1.126 -1.587
H -3.103 -0.176 0.771